Vibrations of N#Cc1ccc(O)c(CO[C@H]2C[C@H]3CCC[C@@H]3O2)c1, C15H17NO3 (calculated, isolated molecules, harmonic):

Frequencies (harmonic, cm-1): 18, 45, 58, 98, 107, 118, 124, 163, 180, 224, 251, 288, 304, 323, 372, 414, 425, 448, 481, 483, 529, 557, 582, 603, 613, 630, 660, 691, 715, 738, 763, 766, 787, 846, 854, 865, 894, 916, 936, 950, 957, 965, 977, 994, 998, 1023, 1028, 1080, 1114, 1130, 1145, 1152, 1169, 1177, 1187, 1194, 1229, 1246, 1262, 1267, 1275, 1290, 1295, 1316, 1316, 1327, 1331, 1332, 1362, 1376, 1394, 1408, 1416, 1426, 1432, 1473, 1494, 1498, 1508, 1515, 1523, 1542, 1630, 1670, 2276, 2982, 3018, 3031, 3056, 3056, 3066, 3071, 3076, 3086, 3108, 3122, 3134, 3135, 3190, 3201, 3215, 3512
Zero-point energy: 188.1 kcal/mol
Entropy at 298.15 K (vibrations below 60 cm^-1 counted as 60): 535.3 J/(mol K)
Rotational constants (GHz): 0.964, 0.174, 0.161